# Electron affinities of radicals (calculated, gas phase, 298.15 K, ±0.02 eV)

| radical | anion | electron affinity (eV) |
| --- | --- | --- |
| [CH2]C(=O)CPCC1CO1 | [CH2-]C(=O)CPCC1CO1 | 2.216 |
| CC(=O)[CH]PCC1CO1 | CC(=O)[CH-]PCC1CO1 | 2.335 |
| [CH2]C(=O)CPCN | [CH2-]C(=O)CPCN | 2.250 |
| CC(=O)[CH]PCN | CC(=O)[CH-]PCN | 2.139 |
| CC(=O)CPC[NH] | CC(=O)CPC[NH-] | 1.417 |
| [CH2]C(=O)NCP | [CH2-]C(=O)NCP | 1.701 |
| CC(=O)[N]CP | CC(=O)[N-]CP | 2.673 |
| [CH2]C(=O)NPCC(=O)O | [CH2-]C(=O)NPCC(=O)O | 2.763 |
| CC(=O)[N]PCC(=O)O | CC(=O)[N-]PCC(=O)O | 3.395 |
| CC(=O)NP[CH]C(=O)O | CC(=O)NP[CH-]C(=O)O | 2.726 |
| CC(=O)NPCC([O])=O | CC(=O)NPCC(=O)[O-] | 3.961 |
| [CH2]C(=O)OCPC(=O)O | [CH2-]C(=O)OCPC(=O)O | 2.803 |
| [CH2]C(=O)OPCC(C)C | [CH2-]C(=O)OPCC(C)C | 2.174 |
| [CH2]C(=O)OPC[N+](=O)[O-] | [CH2-]C(=O)OPC[N+](=O)[O-] | 2.576 |
| CC(C)(C)CPC[O] | CC(C)(C)CPC[O-] | 2.077 |